# Calculated effects of one substituent (isolated molecules, 298.15 K, from a machine-learned potential, ±0.02 eV)

## Bond dissociation enthalpy

{"substituent": "fluoro", "molecule": "CC(=O)CC(=O)c1cccc(F)c1", "product": "CC(=O)[CH]C(=O)c1cccc(F)c1 + [H]", "bond_dissociation_enthalpy_ev": 4.007}
{"substituent": "acetoxy", "molecule": "CC(=O)CC(=O)c1cccc(OC(C)=O)c1", "product": "CC(=O)[CH]C(=O)c1cccc(OC(C)=O)c1 + [H]", "bond_dissociation_enthalpy_ev": 4.015}
{"substituent": "formyl", "molecule": "CC(=O)CC(=O)c1cccc(C=O)c1", "product": "CC(=O)[CH]C(=O)c1cccc(C=O)c1 + [H]", "bond_dissociation_enthalpy_ev": 4.015}
{"substituent": "cyano", "molecule": "CC(=O)CC(=O)c1cccc(C#N)c1", "product": "CC(=O)[CH]C(=O)c1cccc(C#N)c1 + [H]", "bond_dissociation_enthalpy_ev": 4.018}
{"substituent": "methylsulfonyl", "molecule": "CC(=O)CC(=O)c1cccc(S(C)(=O)=O)c1", "product": "CC(=O)[CH]C(=O)c1cccc(S(C)(=O)=O)c1 + [H]", "bond_dissociation_enthalpy_ev": 4.046}

{"substituent": "propargyl", "molecule": "C#CCCC(=N)OCN", "product": "C#CCCC(=[N])OCN + [H]", "bond_dissociation_enthalpy_ev": 4.090}
{"substituent": "H", "molecule": "CC(=N)OCN", "product": "CC(=[N])OCN + [H]", "bond_dissociation_enthalpy_ev": 4.255}
{"substituent": "carboxy", "molecule": "N=C(CC(=O)O)OCN", "product": "[N]=C(CC(=O)O)OCN + [H]", "bond_dissociation_enthalpy_ev": 4.337}
{"substituent": "methoxy", "molecule": "COCC(=N)OCN", "product": "COCC(=[N])OCN + [H]", "bond_dissociation_enthalpy_ev": 4.382}
{"substituent": "chloro", "molecule": "N=C(CCl)OCN", "product": "[N]=C(CCl)OCN + [H]", "bond_dissociation_enthalpy_ev": 4.413}

## Proton affinity

{"substituent": "chloro", "molecule": "O=C(Cc1ccccc1)OCCl", "product": "O=C(Cc1ccccc1)[OH+]CCl", "proton_affinity_ev": 7.885}
{"substituent": "carboxy", "molecule": "O=C(O)COC(=O)Cc1ccccc1", "product": "O=C(O)C[OH+]C(=O)Cc1ccccc1", "proton_affinity_ev": 7.986}
{"substituent": "hydroxy", "molecule": "O=C(Cc1ccccc1)OCO", "product": "O=C(Cc1ccccc1)[OH+]CO", "proton_affinity_ev": 8.037}
{"substituent": "mercapto", "molecule": "O=C(Cc1ccccc1)OCS", "product": "O=C(Cc1ccccc1)[OH+]CS", "proton_affinity_ev": 8.042}
{"substituent": "acetyl", "molecule": "CC(=O)COC(=O)Cc1ccccc1", "product": "CC(=O)C[OH+]C(=O)Cc1ccccc1", "proton_affinity_ev": 8.371}